# Electron affinities of radicals (calculated, isolated molecules, 298.15 K, machine-learned potential, ±0.019 eV)

radical: anion, electron affinity (eV)
CCC=CC([NH])=O: CCC=CC([NH-])=O, 2.835